# Conformers, calculated (isolated molecules, atoms numbered as in the SMILES, hydrogens last, ±0.1 kcal/mol)

## NC(=O)[C@H]1N[C@@H]1CO

conformer: shape, energy above the lowest (kcal/mol)
1: H9-N1-C2-O3 178°; N1-C2-C4-N5 160°; N5-C6-C7-O8 -33°; C6-C7-O8-H16 43°; hydrogen bond N5-H···O3 2.28 Å; hydrogen bond O8-H···N5 2.20 Å, 0.00
2: H9-N1-C2-O3 2°; N1-C2-C4-N5 159°; N5-C6-C7-O8 73°; C6-C7-O8-H16 -56°; hydrogen bond N5-H···O3 2.28 Å, 1.67
3: H9-N1-C2-O3 -169°; N1-C2-C4-N5 -7°; N5-C6-C7-O8 -37°; C6-C7-O8-H16 -85°, 2.19
4: H9-N1-C2-O3 -168°; N1-C2-C4-N5 -7°; N5-C6-C7-O8 -35°; C6-C7-O8-H16 179°, 2.23
5: H9-N1-C2-O3 -6°; N1-C2-C4-N5 160°; N5-C6-C7-O8 -150°; C6-C7-O8-H16 -71°; hydrogen bond N5-H···O3 2.29 Å, 3.07

16
NC(=O)[C@H]1N[C@@H]1CO conformer 1, 0.00 kcal/mol
N 0.368 -2.499 -1.059
C 0.901 -1.274 -0.844
O 1.861 -0.848 -1.461
C 0.222 -0.455 0.205
N 1.019 0.645 0.762
C -0.069 0.954 -0.159
C -1.228 1.682 0.473
O -1.412 1.291 1.814
H -0.404 -2.838 -0.519
H 0.786 -3.091 -1.752
H -0.427 -0.955 0.911
H 1.899 0.658 0.251
H 0.206 1.250 -1.164
H -2.151 1.461 -0.060
H -1.044 2.759 0.400
H -0.528 1.260 2.200

16
NC(=O)[C@H]1N[C@@H]1CO conformer 2, 1.67 kcal/mol
N -2.631 0.957 0.447
C -1.580 0.222 0.882
O -1.686 -0.663 1.711
C -0.260 0.557 0.263
N 0.922 0.136 1.017
C 0.557 -0.595 -0.195
C 1.538 -0.438 -1.318
O 2.722 -1.167 -1.058
H -3.535 0.784 0.847
H -2.512 1.718 -0.192
H -0.171 1.507 -0.249
H 0.575 -0.384 1.821
H 0.118 -1.575 -0.057
H 1.757 0.625 -1.457
H 1.130 -0.832 -2.247
H 3.056 -0.850 -0.214

16
NC(=O)[C@H]1N[C@@H]1CO conformer 3, 2.19 kcal/mol
N -1.255 1.858 -1.328
C -1.369 1.354 -0.078
O -1.931 1.916 0.844
C -0.686 0.036 0.118
N -0.127 -0.616 -1.079
C 0.779 -0.072 -0.072
C 1.597 -1.015 0.773
O 0.886 -2.190 1.120
H -0.924 1.253 -2.060
H -1.734 2.712 -1.542
H -1.147 -0.583 0.874
H -0.187 -1.621 -0.945
H 1.306 0.819 -0.393
H 2.464 -1.345 0.200
H 1.961 -0.492 1.659
H 0.369 -2.014 1.908

16
NC(=O)[C@H]1N[C@@H]1CO conformer 4, 2.23 kcal/mol
N -1.877 1.866 -0.025
C -1.619 0.808 -0.831
O -2.429 0.312 -1.593
C -0.245 0.237 -0.673
N 0.689 0.985 0.192
C 0.180 -0.310 0.636
C 1.105 -1.492 0.698
O 2.025 -1.393 -0.377
H -1.102 2.315 0.430
H -2.753 2.342 -0.136
H 0.146 -0.243 -1.558
H 1.627 0.855 -0.174
H -0.522 -0.249 1.458
H 1.632 -1.485 1.657
H 0.517 -2.411 0.632
H 2.625 -2.138 -0.337

## O=C(O)c1csc(C(F)(F)F)n1

1: O1-C2-O3-H13 -180°; O1-C2-C4-C5 0°; S6-C7-C8-F9 -180°; hydrogen bond O3-H···N12 2.12 Å, 0.00
2: O1-C2-O3-H13 0°; O1-C2-C4-C5 0°; S6-C7-C8-F9 179°, 0.95
3: O1-C2-O3-H13 0°; O1-C2-C4-C5 180°; S6-C7-C8-F9 -59°, 1.65

14
O=C(O)c1csc(C(F)(F)F)n1 conformer 1, 0.00 kcal/mol
O -0.793 -3.253 -0.852
C -0.893 -2.066 -0.990
O -1.682 -1.506 -1.913
C -0.148 -1.090 -0.148
C 0.716 -1.427 0.852
S 1.355 -0.019 1.562
C 0.420 0.926 0.471
C 0.470 2.430 0.496
F -0.328 2.951 -0.419
F 0.102 2.896 1.693
F 1.713 2.865 0.270
N -0.313 0.253 -0.362
H -1.602 -0.544 -1.838
H 0.984 -2.417 1.178

14
O=C(O)c1csc(C(F)(F)F)n1 conformer 2, 0.95 kcal/mol
O -2.082 -0.148 2.576
C -1.176 -0.601 1.923
O -0.546 -1.745 2.211
C -0.647 0.061 0.710
C -1.162 1.241 0.251
S -0.339 1.731 -1.153
C 0.639 0.314 -1.028
C 1.715 0.028 -2.041
F 2.360 -1.088 -1.762
F 2.601 1.029 -2.085
F 1.191 -0.081 -3.267
N 0.382 -0.465 -0.027
H -0.967 -2.089 3.010
H -1.967 1.813 0.681

14
O=C(O)c1csc(C(F)(F)F)n1 conformer 3, 1.65 kcal/mol
O 0.706 2.153 1.949
C 0.002 1.184 1.954
O -0.740 0.804 3.017
C -0.179 0.248 0.821
C -0.981 -0.860 0.840
S -0.907 -1.663 -0.658
C 0.197 -0.454 -1.206
C 0.765 -0.506 -2.599
F 1.437 -1.647 -2.791
F 1.582 0.503 -2.828
F -0.215 -0.473 -3.508
N 0.492 0.473 -0.353
H -0.570 1.456 3.708
H -1.588 -1.219 1.652

## N#CC[C@H]1C[C@H]1/C=C\Cc1ccccc1

1: C2-C3-C4-C5 84°; C5-C6-C7-C8 169°; C7-C8-C9-C10 -73°; C8-C9-C10-C11 118°, 0.00
2: C2-C3-C4-C5 -151°; C5-C6-C7-C8 164°; C7-C8-C9-C10 27°; C8-C9-C10-C11 -112°, 0.48
3: C2-C3-C4-C5 -150°; C5-C6-C7-C8 164°; C7-C8-C9-C10 123°; C8-C9-C10-C11 -76°, 0.61

## N#CC[C@H]1C[C@@H]1/C=C\Cc1ccccc1

1: C2-C3-C4-C5 -35°; C5-C6-C7-C8 174°; C7-C8-C9-C10 60°; C8-C9-C10-C11 -137°, 0.00
2: C2-C3-C4-C5 -153°; C5-C6-C7-C8 -120°; C7-C8-C9-C10 99°; C8-C9-C10-C11 12°, 1.91
3: C2-C3-C4-C5 -147°; C5-C6-C7-C8 -175°; C7-C8-C9-C10 -64°; C8-C9-C10-C11 -41°, 2.15
4: C2-C3-C4-C5 -37°; C5-C6-C7-C8 -133°; C7-C8-C9-C10 -111°; C8-C9-C10-C11 65°, 3.23

## Cc1ccc([C@H]2COCO2)cc1

1: C4-C5-C6-C7 -79°, 0.00
2: C4-C5-C6-C7 -70°, 0.20

## CC(=O)OC[C@H](F)C=O

1: C1-C2-O4-C5 -179°; C2-O4-C5-C6 178°; O4-C5-C6-F7 67°; C5-C6-C8-O9 -61°, 0.00
2: C1-C2-O4-C5 -179°; C2-O4-C5-C6 -77°; O4-C5-C6-F7 -62°; C5-C6-C8-O9 -42°, 0.37
3: C1-C2-O4-C5 -180°; C2-O4-C5-C6 176°; O4-C5-C6-F7 -70°; C5-C6-C8-O9 -52°, 0.57
4: C1-C2-O4-C5 177°; C2-O4-C5-C6 -111°; O4-C5-C6-F7 63°; C5-C6-C8-O9 -60°, 0.75
5: C1-C2-O4-C5 176°; C2-O4-C5-C6 -92°; O4-C5-C6-F7 -179°; C5-C6-C8-O9 -93°, 0.84

16
CC(=O)OC[C@H](F)C=O conformer 1, 0.00 kcal/mol
C -0.144 2.019 1.815
C 0.690 1.312 0.792
O 1.861 1.487 0.586
O -0.048 0.416 0.099
C 0.687 -0.317 -0.883
C -0.271 -1.295 -1.508
F -1.243 -0.627 -2.228
C -0.955 -2.154 -0.460
O -0.333 -2.874 0.276
H 0.470 2.741 2.340
H -0.980 2.516 1.328
H -0.551 1.293 2.515
H 1.505 -0.858 -0.412
H 1.089 0.359 -1.634
H 0.276 -1.945 -2.195
H -2.053 -2.072 -0.430

16
CC(=O)OC[C@H](F)C=O conformer 2, 0.37 kcal/mol
C -2.398 1.179 -1.157
C -0.976 0.942 -0.755
O -0.001 1.226 -1.401
O -0.912 0.352 0.458
C 0.405 0.107 0.953
C 1.038 -1.094 0.293
F 0.307 -2.238 0.572
C 2.450 -1.316 0.794
O 3.232 -0.419 0.975
H -2.425 1.596 -2.157
H -2.950 0.243 -1.120
H -2.865 1.866 -0.453
H 1.047 0.969 0.791
H 0.280 -0.076 2.017
H 1.060 -0.964 -0.790
H 2.707 -2.373 0.980

16
CC(=O)OC[C@H](F)C=O conformer 3, 0.57 kcal/mol
C -1.353 -2.029 -1.768
C -1.371 -0.870 -0.820
O -2.348 -0.296 -0.421
O -0.117 -0.529 -0.452
C -0.045 0.568 0.458
C 1.404 0.744 0.821
F 1.833 -0.303 1.615
C 1.627 2.034 1.586
O 1.244 3.102 1.183
H -0.762 -1.775 -2.645
H -0.881 -2.884 -1.289
H -2.368 -2.273 -2.057
H -0.416 1.478 -0.010
H -0.642 0.360 1.345
H 2.020 0.755 -0.080
H 2.175 1.919 2.536

16
CC(=O)OC[C@H](F)C=O conformer 4, 0.75 kcal/mol
C 1.921 1.079 1.501
C 0.456 0.838 1.304
O -0.379 0.830 2.165
O 0.188 0.641 -0.013
C -1.164 0.335 -0.353
C -1.231 -1.099 -0.816
F -0.874 -1.945 0.216
C -0.299 -1.356 -1.985
O -0.406 -0.762 -3.026
H 2.138 1.134 2.561
H 2.493 0.281 1.034
H 2.199 2.013 1.016
H -1.808 0.489 0.508
H -1.452 0.985 -1.176
H -2.252 -1.338 -1.121
H 0.472 -2.124 -1.813